**Tautomers (calculated, gas phase, 298.15 K, from a machine-learned potential, ±0.5 kcal/mol)**

| tautomer A | tautomer B | ΔH (A to B) (kcal/mol) | ΔG (A to B) (kcal/mol) |
| --- | --- | --- | --- |
| COCNC(=O)CCc1ccccc1 | COCN=C(O)CCc1ccccc1 | 11.7 | 12.4 |
| COCNC(=O)CCc1ccccc1 | COCNC(O)=CCc1ccccc1 | 25.9 | 25.7 |
| CC(=O)c1c(Cl)cccc1-c1ccccc1 | C=C(O)c1c(Cl)cccc1-c1ccccc1 | 11.7 | 12.3 |
| O=C1NCC1C1CCC1 | OC1=C(C2CCC2)CN1 | 31.4 | 31.2 |
| O=C1NCC1C1CCC1 | OC1=NCC1C1CCC1 | 16.0 | 16.3 |
| CON1CC([N+](=O)[O-])CC1=O | CON1CC(=[N+]([O-])O)C=C1O | 24.4 | 24.1 |
| CON1CC([N+](=O)[O-])CC1=O | CON1CC(=[N+]([O-])O)CC1=O | 10.6 | 10.1 |
| CON1CC([N+](=O)[O-])CC1=O | CON1CC([N+](=O)[O-])C=C1O | 17.0 | 17.2 |